## Vibrations, computed (isolated molecules, harmonic)

### CN1C[C@@H]2[C@@H](CC[C@H]2N)C[C@@H]1[C@@H](O)Cl, C10H19ClN2O

Frequencies (harmonic, cm-1): 51, 78, 103, 124, 132, 179, 227, 232, 257, 268, 299, 320, 338, 362, 383, 415, 445, 466, 502, 516, 604, 637, 716, 748, 790, 791, 805, 845, 868, 905, 916, 948, 992, 999, 1015, 1041, 1044, 1063, 1076, 1104, 1116, 1140, 1149, 1161, 1179, 1193, 1212, 1243, 1255, 1259, 1269, 1286, 1294, 1308, 1331, 1335, 1348, 1350, 1358, 1368, 1381, 1393, 1407, 1417, 1425, 1430, 1465, 1489, 1490, 1500, 1510, 1516, 1518, 1657, 2927, 2949, 2962, 2977, 3044, 3045, 3050, 3062, 3069, 3076, 3089, 3095, 3097, 3110, 3113, 3140, 3494, 3581, 3686
Zero-point energy: 771 kJ/mol
Entropy at 298.15 K (vibrations below 60 cm^-1 counted as 60): 483.1 J/(mol K)
Rotational constants (GHz): 1.158, 0.361, 0.316

### CN1C[C@@H]2[C@H](/N=N/[C@@H]3CCCO3)NCC[C@@]2(S(C)(=O)=O)N1, C12H23N5O3S

Frequencies (harmonic, cm-1): 31, 40, 50, 63, 76, 92, 100, 128, 167, 193, 220, 232, 239, 240, 263, 271, 286, 300, 314, 339, 357, 375, 410, 421, 448, 465, 480, 494, 513, 530, 568, 609, 613, 650, 681, 745, 769, 773, 793, 809, 829, 871, 884, 902, 909, 920, 944, 951, 954, 984, 993, 996, 997, 1016, 1043, 1061, 1066, 1113, 1128, 1134, 1138, 1148, 1159, 1160, 1168, 1184, 1191, 1200, 1207, 1221, 1230, 1250, 1262, 1269, 1299, 1314, 1321, 1334, 1338, 1339, 1341, 1342, 1353, 1359, 1362, 1386, 1399, 1403, 1430, 1440, 1451, 1456, 1484, 1491, 1491, 1495, 1502, 1507, 1512, 1525, 1537, 1544, 1617, 2990, 3032, 3040, 3042, 3051, 3054, 3056, 3061, 3064, 3075, 3077, 3094, 3101, 3106, 3111, 3114, 3131, 3134, 3148, 3160, 3179, 3483, 3544
Zero-point energy: 986 kJ/mol
Entropy at 298.15 K (vibrations below 60 cm^-1 counted as 60): 604.1 J/(mol K)
Rotational constants (GHz): 0.559, 0.194, 0.184

### CN1C[C@@H]2C[C@@](O)(S(C)(=O)=O)CN[C@H]2C[C@H]1O, C10H20N2O4S

Frequencies (harmonic, cm-1): 46, 57, 68, 132, 156, 194, 205, 219, 227, 241, 246, 279, 298, 307, 317, 340, 342, 356, 357, 375, 402, 423, 481, 488, 506, 521, 524, 531, 584, 602, 634, 684, 778, 785, 814, 874, 903, 908, 968, 970, 980, 992, 1014, 1059, 1084, 1096, 1106, 1110, 1128, 1136, 1146, 1156, 1171, 1174, 1183, 1199, 1221, 1240, 1257, 1265, 1299, 1310, 1318, 1340, 1343, 1346, 1352, 1360, 1378, 1390, 1398, 1411, 1421, 1426, 1433, 1458, 1459, 1466, 1484, 1488, 1496, 1502, 1510, 1517, 1522, 2898, 2946, 2952, 2976, 3025, 3027, 3034, 3050, 3060, 3063, 3082, 3092, 3096, 3111, 3159, 3168, 3180, 3516, 3754, 3802
Zero-point energy: 833 kJ/mol
Entropy at 298.15 K (vibrations below 60 cm^-1 counted as 60): 534.1 J/(mol K)
Rotational constants (GHz): 0.923, 0.245, 0.234